Computed heats of reaction (isolated molecules, 298.15 K, from a machine-learned potential, ±0.03 eV)

reaction: type, ΔH (eV)
- FC(CC1CO1)Oc1ccccc1 + C ⇌ CC(F)Oc1ccccc1 + CC1CO1: exchange of groups with methane, 0.088
- COC(=O)Cc1cccc(P(=O)(O)O)c1 + O[N+](=O)[O-] ⇌ COC(=O)Cc1cccc(P(=O)(O)O)c1[N+](=O)[O-] + O: nitration of the aromatic ring with nitric acid, -1.152
- C#CC1CCSCC1 + ClCl ⇌ C#CC1CCSC(Cl)C1 + Cl: chlorination of a saturated carbon, -1.285